## Acidities, calculated (gas phase, 298.15 K, from a machine-learned potential, ±0.5 kcal/mol)

### CC(=O)C1CCC(C=O)C1

ion formed,atom,deprotonation enthalpy (kcal/mol)
CC(=O)C1CC[C-](C=O)C1,C,357.7
[CH2-]C(=O)C1CCC(C=O)C1,C,359.2
CC(=O)[C-]1CCC(C=O)C1,C,361.7

### CC(=O)C1CCC(Cl)C1

ion formed,atom,deprotonation enthalpy (kcal/mol)
[CH2-]C(=O)C1CCC(Cl)C1,C,360.4
CC(=O)[C-]1CCC(Cl)C1,C,361.7